# Heats of reaction, calculated (gas phase, 298.15 K, ±3 kJ/mol)

| reaction | type | reaction enthalpy (kJ/mol) | ΔG (kJ/mol) |
| --- | --- | --- | --- |
| OC(C1CC1)C(Br)Oc1ccccc1 ⇌ OC(=COc1ccccc1)C1CC1 + Br (hydrogen bromide) | reverse of the addition of hydrogen bromide to the C=C bond | 51 | 4 |
| OC(COc1ccccc1)C1CC1 ⇌ OC(=COc1ccccc1)C1CC1 + [H][H] (hydrogen) | reverse of the hydrogenation of the C=C bond | 100 | 63 |
| OC(Cl)(COc1ccccc1)C1CC1 ⇌ OC(=COc1ccccc1)C1CC1 + Cl (hydrogen chloride) | reverse of the addition of hydrogen chloride to the C=C bond | 57 | 10 |
| OC(Br)(C1CC1)C(Br)Oc1ccccc1 ⇌ OC(=COc1ccccc1)C1CC1 + BrBr (bromine) | reverse of the addition of bromine to the C=C bond | 113 | 61 |
| CC(C)C(O)=Cc1ccc(F)cc1 ⇌ OC(=Cc1ccc(F)cc1)C1CC1 + [H][H] (hydrogen) | reverse of the opening of the three-membered ring with hydrogen | 158 | 125 |
| OC(Cl)(Cc1ccc(F)cc1)C1CC1 ⇌ OC(=Cc1ccc(F)cc1)C1CC1 + Cl (hydrogen chloride) | reverse of the addition of hydrogen chloride to the C=C bond | 58 | 10 |
| OC(=Cc1ccc(F)cc1Cl)C1CC1 + Cl (hydrogen chloride) ⇌ OC(=Cc1ccc(F)cc1)C1CC1 + ClCl (chlorine) | reverse of the chlorination of the aromatic ring | 120 | 117 |
| OC(=Cc1ccc(F)c(Cl)c1)C1CC1 + Cl (hydrogen chloride) ⇌ OC(=Cc1ccc(F)cc1)C1CC1 + ClCl (chlorine) | reverse of the chlorination of the aromatic ring | 114 | 111 |
| OC(Br)(C1CC1)C(Br)c1ccco1 ⇌ OC(=Cc1ccco1)C1CC1 + BrBr (bromine) | reverse of the addition of bromine to the C=C bond | 84 | 35 |
| O=[N+]([O-])c1coc(C=C(O)C2CC2)c1 + O (water) ⇌ OC(=Cc1ccco1)C1CC1 + O[N+](=O)[O-] (nitric acid) | reverse of the nitration of the aromatic ring with nitric acid | 112 | 107 |
| OC(Br)(Cc1ccco1)C1CC1 ⇌ OC(=Cc1ccco1)C1CC1 + Br (hydrogen bromide) | reverse of the addition of hydrogen bromide to the C=C bond | 52 | 4 |
| CC(C)C(O)=Cc1ccco1 ⇌ OC(=Cc1ccco1)C1CC1 + [H][H] (hydrogen) | reverse of the opening of the three-membered ring with hydrogen | 159 | 126 |
| OC=C(CO)C1CC1Cl + Cl (hydrogen chloride) ⇌ OC=C(CO)C1CC1 + ClCl (chlorine) | reverse of the chlorination of a saturated carbon | 120 | 118 |
| OCC(C(O)Br)C1CC1 ⇌ OC=C(CO)C1CC1 + Br (hydrogen bromide) | reverse of the addition of hydrogen bromide to the C=C bond | 65 | 20 |
| CCO (ethanol) + OC=CC1CC1 ⇌ OC=C(CO)C1CC1 + C (methane) | reverse of the exchange of groups with methane | -23 | -13 |
| OC=C(C(O)Cl)C1CC1 + Cl (hydrogen chloride) ⇌ OC=C(CO)C1CC1 + ClCl (chlorine) | reverse of the chlorination of a saturated carbon | 140 | 136 |
| OCC(=CF)C1CC1Cl + Cl (hydrogen chloride) ⇌ OCC(=CF)C1CC1 + ClCl (chlorine) | reverse of the chlorination of a saturated carbon | 117 | 114 |
| OCC(Br)(C(F)Br)C1CC1 ⇌ OCC(=CF)C1CC1 + BrBr (bromine) | reverse of the addition of bromine to the C=C bond | 120 | 67 |
| CC(=CF)C1CC1 + CO (methanol) ⇌ OCC(=CF)C1CC1 + C (methane) | reverse of the exchange of groups with methane | -17 | -9 |
| OCC(C(O)F)C1CC1 ⇌ OCC(=CF)C1CC1 + O (water) | reverse of the addition of water to the C=C bond | 84 | 32 |
| OCC(C1CC1)C(Br)c1cccs1 ⇌ OCC(=Cc1cccs1)C1CC1 + Br (hydrogen bromide) | reverse of the addition of hydrogen bromide to the C=C bond | 53 | 8 |
| OCC(Br)(C1CC1)C(Br)c1cccs1 ⇌ OCC(=Cc1cccs1)C1CC1 + BrBr (bromine) | reverse of the addition of bromine to the C=C bond | 105 | 54 |
| OCC(=Cc1ccc(Cl)s1)C1CC1 + Cl (hydrogen chloride) ⇌ OCC(=Cc1cccs1)C1CC1 + ClCl (chlorine) | reverse of the chlorination of the aromatic ring | 101 | 101 |
| O=[N+]([O-])c1ccsc1C=C(CO)C1CC1 + O (water) ⇌ OCC(=Cc1cccs1)C1CC1 + O[N+](=O)[O-] (nitric acid) | reverse of the nitration of the aromatic ring with nitric acid | 115 | 109 |
| O=CC=C(F)C1CC1 + [H][H] (hydrogen) ⇌ OCC=C(F)C1CC1 | reverse of the loss of hydrogen from the alcohol | -59 | -24 |
| OCC=C(F)C1(Cl)CC1 + Cl (hydrogen chloride) ⇌ OCC=C(F)C1CC1 + ClCl (chlorine) | reverse of the chlorination of a saturated carbon | 113 | 110 |
| OCC(Br)C(F)C1CC1 ⇌ OCC=C(F)C1CC1 + Br (hydrogen bromide) | reverse of the addition of hydrogen bromide to the C=C bond | 71 | 22 |
| OCC1CC=CCC1(F)C1CC1 ⇌ OCC=C(F)C1CC1 + C=CC=C (1,3-butadiene) | reverse of the Diels-Alder reaction with 1,3-butadiene | 178 | 110 |
| OC(Cl)C(S)C1CC1 ⇌ SC(=CCl)C1CC1 + O (water) | reverse of the addition of water to the C=C bond | 49 | 2 |
| CC1CC1 (methylcyclopropane) + SC=CCl ⇌ SC(=CCl)C1CC1 + C (methane) | reverse of the exchange of groups with methane | -26 | -18 |
| CCCC(S)=CCl ⇌ SC(=CCl)C1CC1 + [H][H] (hydrogen) | reverse of the opening of the three-membered ring with hydrogen | 153 | 120 |
| SC(Br)(CCl)C1CC1 ⇌ SC(=CCl)C1CC1 + Br (hydrogen bromide) | reverse of the addition of hydrogen bromide to the C=C bond | 55 | 7 |